Calculated positions (Å), relaxed positions (Å), forces (kJ/mol/Å, ±0.9) and work on the way back, half of force times distance (kJ/mol), distorted molecules. Atoms in the order of the SMILES, hydrogens last

C=CC/C=C/COO

atom x y z x0 y0 z0 Fx Fy Fz work
C1 1.283 0.955 2.079 1.344 0.920 1.876 -488.2 -36.3 -1146.9 102.2
C2 0.737 2.065 1.264 0.738 1.917 1.234 55.2 -1829.2 -297.4 139.8
C3 -0.036 1.700 -0.083 -0.006 1.791 -0.067 342.5 690.6 452.5 40.2
C4 0.116 0.557 -0.715 0.107 0.443 -0.701 140.9 -655.4 -117.4 35.9
C5 -0.824 -0.386 -0.763 -0.920 -0.369 -0.948 -189.0 48.0 -312.7 38.4
C6 -0.587 -1.654 -1.568 -0.760 -1.724 -1.553 -1595.4 179.5 336.4 134.2
O7 -1.193 -2.707 -0.819 -1.141 -2.760 -0.650 328.1 -39.8 143.0 21.7
O8 -0.043 -2.751 0.286 -0.138 -2.797 0.391 -299.1 105.6 140.8 19.2
H9 1.769 1.221 2.848 1.859 1.092 2.809 359.9 99.6 566.2 -1.3
H10 1.359 -0.147 1.334 1.345 -0.090 1.487 -15.5 318.7 309.1 32.8
H11 0.782 2.871 1.595 0.764 2.913 1.663 30.7 1261.5 465.6 42.0
H12 0.276 2.546 -0.610 0.381 2.550 -0.755 71.3 131.4 -173.6 16.6
H13 -0.962 1.960 0.119 -1.058 2.038 0.093 -471.4 71.0 95.8 24.2
H14 1.115 0.201 -0.893 1.106 0.112 -0.967 51.9 4.4 -42.6 1.1
H15 -1.923 -0.029 -0.788 -1.928 -0.070 -0.677 163.4 -81.1 84.9 6.0
H16 -1.515 -1.779 -2.367 -1.437 -1.874 -2.394 254.7 106.6 71.2 3.9
H17 0.234 -1.761 -1.885 0.267 -1.890 -1.882 1096.4 -203.6 -417.3 30.6
H18 -0.567 -2.138 0.950 -0.524 -2.199 1.041 163.4 -171.1 -157.7 1.6

Sum of the work: 689.1 kJ/mol. Energy above the relaxed shape: 645.6 kJ/mol

CC#CC[C@@H](O)[C@H](O)C(C)C

atom x y z x0 y0 z0 Fx Fy Fz work
C1 0.263 -1.366 -4.863 0.305 -1.330 -4.866 385.7 242.8 11.5 12.5
C2 0.622 -0.685 -3.556 0.636 -0.721 -3.579 -186.3 -316.4 -578.2 11.0
C3 0.936 -0.218 -2.543 0.935 -0.193 -2.535 172.8 281.2 602.5 5.8
C4 1.224 0.394 -1.168 1.229 0.376 -1.221 196.7 -159.3 -243.3 8.4
C5 0.109 0.087 -0.262 0.122 0.031 -0.225 23.3 -278.2 218.2 12.0
O6 -0.083 -1.408 -0.197 -0.090 -1.373 -0.167 39.8 343.6 568.1 14.4
C7 0.443 0.486 1.166 0.485 0.462 1.189 76.8 -277.1 121.3 6.3
O8 1.725 -0.235 1.597 1.681 -0.189 1.589 -132.6 383.8 -37.0 11.9
C9 -0.654 0.187 2.226 -0.631 0.221 2.210 93.6 466.8 -32.7 9.3
C10 -0.225 0.752 3.590 -0.214 0.775 3.566 -10.3 234.2 -122.0 4.1
C11 -1.974 0.794 1.820 -1.959 0.831 1.773 170.6 135.2 -483.7 15.1
H12 -0.674 -1.765 -4.858 -0.660 -1.832 -4.818 -225.0 -142.6 21.8 3.6
H13 0.254 -0.566 -5.642 0.254 -0.572 -5.644 6.4 -60.3 44.8 0.1
H14 1.098 -2.071 -5.146 1.057 -2.062 -5.151 -119.6 50.3 34.1 2.6
H15 2.261 0.009 -0.799 2.176 -0.009 -0.846 -199.8 56.6 -39.1 8.9
H16 1.313 1.440 -1.337 1.317 1.462 -1.292 10.3 97.2 10.7 1.3
H17 -0.834 0.496 -0.529 -0.796 0.536 -0.541 -60.5 59.7 -55.7 0.4
H18 -0.120 -1.634 -1.038 -0.101 -1.700 -1.072 -28.4 -192.4 -588.9 16.1
H19 0.653 1.513 1.187 0.716 1.532 1.171 57.5 144.7 12.6 3.1
H20 1.520 -1.123 1.489 1.537 -1.126 1.425 -60.4 -252.1 -40.2 1.2
H21 -0.784 -0.791 2.291 -0.757 -0.863 2.290 -31.9 -437.3 31.8 15.3
H22 -0.958 0.451 4.320 -0.948 0.517 4.329 -18.4 26.4 43.0 1.0
H23 0.731 0.373 3.847 0.755 0.387 3.869 81.2 -30.3 37.0 1.2
H24 -0.110 1.954 3.521 -0.146 1.864 3.524 -48.5 -262.2 28.4 12.7
H25 -2.702 0.805 2.505 -2.685 0.761 2.583 -240.8 -34.4 284.0 9.8
H26 -1.835 1.932 1.560 -1.837 1.890 1.531 -17.1 -195.8 12.2 4.0
H27 -2.401 0.228 0.895 -2.380 0.327 0.905 65.0 115.7 139.1 7.1

Sum of the work: 199.1 kJ/mol. Energy above the relaxed shape: 200.1 kJ/mol